Geometry (calculated, isolated molecules, Å, at the energy minimum)

33
C10H18N4O
H 1.275 -0.579 -0.245
H -0.964 1.277 0.596
H -0.203 1.629 -1.725
C -1.329 -2.118 0.177
H 1.662 -0.401 -2.604
N 0.686 0.751 -3.950
N 1.975 0.893 1.727
H -1.706 -0.151 -2.386
N -0.180 -0.122 1.943
H 0.265 1.826 2.585
C -0.904 -0.436 -1.708
C -2.229 -0.403 3.459
H -3.065 -0.559 4.093
H -1.825 -2.246 1.141
H -2.445 -0.349 -0.148
H -1.858 -2.728 -0.555
C -1.271 -0.268 2.738
H -0.466 -1.370 -2.073
C 0.780 0.395 -0.252
H 0.409 -2.201 0.994
C -0.497 0.280 0.564
H 1.430 1.053 -4.561
C 0.774 0.846 2.526
O -0.004 -2.622 0.234
H 2.661 1.453 -0.169
C 0.220 0.625 -1.643
H 2.669 1.452 2.203
C 1.721 1.396 0.375
C -1.404 -0.656 -0.255
H 1.258 2.395 0.376
H 0.295 -0.103 -4.334
N 1.254 0.528 -2.656
H 1.015 0.514 3.532

Structure: C#CN1CNC[C@H]2[C@H]1[C@H](CO)C[C@@H]2NN

33
C10H18N4O
C 0.933 1.330 -2.180
O -2.414 0.363 -2.434
H 1.458 3.450 -2.783
C 1.240 2.461 -2.470
H 1.774 -1.818 0.623
H -0.371 -1.181 -0.548
H 3.167 0.250 -0.888
H 2.321 -0.689 -2.837
H -3.387 0.875 -0.746
C -1.282 0.743 -0.307
H -1.560 1.693 1.641
H -0.988 -0.690 3.960
H -2.739 -0.767 -0.720
C -2.528 0.266 -1.026
H -1.057 1.761 -0.635
C 1.804 -0.846 -1.895
H -2.089 -1.507 3.074
N -1.116 -1.487 3.342
H -2.258 0.088 1.534
H 0.275 0.633 2.648
H -1.540 0.045 -2.683
N -0.334 -1.332 2.159
H 0.552 -1.773 2.365
H 1.200 1.177 0.514
C -0.101 0.063 1.787
N 2.725 -0.657 -0.801
C -1.403 0.695 1.234
H 1.420 -1.866 -1.856
C -0.067 -0.130 -0.580
H 2.816 -0.557 1.281
N 0.613 0.046 -1.877
C 2.077 -0.775 0.510
C 0.859 0.138 0.599

Structure: C#CN1CNC[C@H]2[C@H]1[C@@H](CO)C[C@H]2NN

33
C10H18N4O
C 1.371 -1.011 -2.215
C -0.718 1.382 -0.410
H 1.263 2.008 -0.951
H -1.586 1.041 -1.001
N -1.290 3.656 -0.965
C 0.094 -0.789 -0.040
H 3.558 -1.224 2.752
H -0.439 3.973 -1.409
N -0.913 2.741 0.065
H 0.353 1.371 -2.327
C 1.659 -1.593 1.568
N 0.542 -1.863 0.855
H -0.616 -0.878 3.159
H -0.265 -3.035 2.387
H -2.039 0.709 2.224
O 0.147 -1.098 -2.940
C -1.643 -0.079 1.583
H 2.074 -0.091 -0.442
N -1.245 -1.205 2.436
H 1.713 -2.007 -1.919
C -0.482 0.396 0.722
C -0.610 -2.270 1.697
C 0.557 1.239 -1.266
H 2.146 -0.545 -2.831
C 1.127 -0.176 -0.978
H -2.459 -0.419 0.938
H 0.305 0.804 1.367
H -1.835 3.176 -1.678
H -1.343 -2.701 1.015
H -0.703 -1.230 -0.646
H -1.666 2.760 0.740
H 0.284 -1.664 -3.701
C 2.658 -1.375 2.212

Structure: C#CN1CNC[C@H]2[C@H]1[C@@H](CO)C[C@@H]2NN

44
C15H24N2O3
O -2.252 0.505 0.095
H 2.869 -0.773 -3.037
H -3.147 -2.689 2.889
O 0.157 0.781 1.595
H 2.811 2.922 -2.155
C -1.438 -1.714 1.954
H -0.518 -2.320 0.097
H -1.047 -0.435 -1.284
H -0.419 6.169 -0.296
C -2.639 -2.331 -0.031
H -0.458 -1.736 2.429
H -2.627 -2.614 -1.084
C 1.416 -0.484 -0.015
C -0.346 3.940 0.107
H -1.937 -0.810 2.297
N -0.357 2.610 0.358
H -2.083 -4.315 0.586
H 1.330 -1.405 0.563
H -3.464 -1.635 0.125
H 3.648 -1.229 -1.525
N 1.572 -0.710 -1.449
C 0.027 2.176 1.707
H -0.760 2.424 2.418
C -0.384 5.126 -0.104
H 3.909 1.024 -0.830
H -1.970 1.427 0.145
H 1.623 1.718 -2.684
O 1.687 2.160 -0.659
C 2.919 -0.540 -1.973
H 4.194 1.081 -2.551
H 0.976 2.629 2.008
C 0.358 1.730 -0.549
C -2.756 -3.521 0.917
H 2.277 0.057 0.370
H 1.208 -1.613 -1.714
C 2.350 1.965 -1.908
C -2.289 -2.965 2.277
H -1.726 -3.709 2.838
C -1.337 -1.669 0.423
C -1.118 -0.295 -0.197
H -0.125 1.716 -1.526
H -3.760 -3.941 0.956
C 0.198 0.396 0.215
C 3.425 0.895 -1.798

Structure: C#CN1CO[C@]2([C@H](O)C3CCCC3)CNCCCO[C@H]12

36
C10H16N2O6S2
H -0.627 1.365 -5.968
C -0.826 -1.648 4.444
H 0.009 2.605 1.683
H -1.245 -0.617 -0.240
C -1.612 0.007 2.927
H 0.212 -2.752 2.448
O 0.852 -0.761 -2.269
H -2.614 -0.427 2.813
C 1.046 0.039 -3.410
O -1.341 -0.420 -4.389
S 1.998 0.715 -0.359
C 0.101 1.528 1.586
N -0.157 1.630 -5.116
O 2.845 0.429 0.758
C -0.588 -0.229 0.539
C -0.980 -2.182 5.516
S -0.568 0.656 -3.866
H 1.422 -0.543 -4.253
H -2.026 1.238 1.219
C -0.438 -1.944 2.131
H -1.074 -2.633 6.471
C 0.314 0.963 0.166
O -1.044 1.461 -2.786
C -1.190 0.680 1.640
H -1.400 -2.349 1.781
O 2.325 1.808 -1.240
C 1.919 -0.781 -1.358
H -0.159 1.560 -0.610
H 1.749 -1.606 -0.673
H 0.856 1.141 2.268
O 0.205 -1.270 1.086
H 2.899 -0.859 -1.836
H -0.246 2.610 -4.890
N -0.646 -1.042 3.253
H -1.641 0.721 3.748
H 1.673 0.908 -3.215

Structure: C#CN1CO[C@H]2[C@H](C[C@H]2S(=O)(=O)COCS(N)(=O)=O)C1

36
C10H16N2O6S2
H -1.679 -0.601 2.641
H 1.778 0.392 1.794
O 1.647 1.714 -3.004
O -2.419 -1.680 -1.459
H -0.327 -3.449 0.211
H -0.942 -2.129 -3.812
C 0.512 -0.719 3.685
C 1.166 1.117 2.339
H 0.128 2.961 1.862
H -1.461 0.188 -2.332
H 2.544 2.259 0.289
H -0.558 -1.745 0.282
H 1.806 1.621 3.061
H 0.464 -2.888 -3.002
O -0.517 2.745 -2.342
C -1.134 0.269 2.292
C 0.904 -1.712 4.248
H 1.274 3.355 -0.301
C 0.753 1.245 -0.620
C -0.322 -2.143 -2.912
H 1.232 -2.564 4.788
C 1.475 2.384 0.145
C -0.519 0.220 -2.881
O -1.698 -4.044 -1.806
N -0.414 -2.576 -0.283
O 0.288 -0.910 -2.649
H -1.745 1.165 2.416
S -1.392 -2.670 -1.572
O -0.856 0.093 0.912
H 1.276 0.292 -0.600
H -1.222 1.939 0.042
N 0.094 0.404 3.062
H -0.699 0.396 -3.945
C 0.555 2.099 1.356
C -0.389 1.331 0.402
S 0.399 1.641 -2.308

Structure: C#CN1CO[C@H]2[C@H](C[C@@H]2S(=O)(=O)COCS(N)(=O)=O)C1